## Proton affinities, computed (gas phase, 298.15 K, from a machine-learned potential, ±2 kJ/mol)

### C[Si](C)(C)C(Br)CCC1CO1

ion formed,atom,proton affinity (kJ/mol)
C[Si](C)(C)C(Br)CCC1C[OH+]1,O,852

### COC(C)(N)O

ion formed,atom,proton affinity (kJ/mol)
COC(C)([NH3+])O,N,904

### CC#CC=CC(=O)OCCF

ion formed,atom,proton affinity (kJ/mol)
CC#CC=CC(=[OH+])OCCF,O,875
CC#CC=CC(=O)[OH+]CCF,O,774

### NCc1cccc2cc(S)[nH]c12

ion formed,atom,proton affinity (kJ/mol)
[NH3+]Cc1cccc2cc(S)[nH]c12,N,908
NCc1cccc2cc([SH2+])[nH]c12,S,795

### CCC(N)C(=O)OC[N+](=O)[O-]

ion formed,atom,proton affinity (kJ/mol)
CCC([NH3+])C(=O)OC[N+](=O)[O-],N,895

### CN(C)COS(C)(=O)=O

ion formed,atom,proton affinity (kJ/mol)
C[NH+](C)COS(C)(=O)=O,N,931

### CS(=O)(=O)c1cc(C(F)(F)F)c(C=O)o1

ion formed,atom,proton affinity (kJ/mol)
CS(=O)(=O)c1cc(C(F)(F)F)c(C=[OH+])o1,O,789
CS(=O)(=[OH+])c1cc(C(F)(F)F)c(C=O)o1,O,775

### CC(=S)c1ccc(Cl)cc1

ion formed,atom,proton affinity (kJ/mol)
CC(=[SH+])c1ccc(Cl)cc1,S,870

### O=CC1CN1c1ccc(Cl)cc1

ion formed,atom,proton affinity (kJ/mol)
O=CC1C[NH+]1c1ccc(Cl)cc1,N,899

### C#CN1CCN(CO)CC1

ion formed,atom,proton affinity (kJ/mol)
C#CN1CC[NH+](CO)CC1,N,930
C#C[NH+]1CCN(CO)CC1,N,900